Conformers (calculated, gas phase, atoms numbered as in the SMILES, hydrogens last, ±0.1 kcal/mol):

**NNc1c[nH]nc1S(N)(=O)=O**

conformer: shape, energy above the lowest (kcal/mol)
- 1: H12-N1-N2-C3 149°; N1-N2-C3-C4 -24°; N6-C7-S8-N9 39°; C7-S8-N9-H17 61°; hydrogen bond N2-H···O10 2.20 Å, 0.00
- 2: H12-N1-N2-C3 -35°; N1-N2-C3-C4 -24°; N6-C7-S8-N9 39°; C7-S8-N9-H17 -67°; hydrogen bond N2-H···O10 2.23 Å, 0.96
- 3: H12-N1-N2-C3 -86°; N1-N2-C3-C4 -147°; N6-C7-S8-N9 -15°; C7-S8-N9-H17 63°, 1.79

**NNc1cc(Br)ccc1S**

- 1: H11-N1-N2-C3 36°; N1-N2-C3-C4 21°; C8-C9-S10-H17 123°, 0.00
- 2: H11-N1-N2-C3 -94°; N1-N2-C3-C4 -20°; C8-C9-S10-H17 -119°, 0.38
- 3: H11-N1-N2-C3 38°; N1-N2-C3-C4 22°; C8-C9-S10-H17 -76°, 1.18
- 4: H11-N1-N2-C3 82°; N1-N2-C3-C4 106°; C8-C9-S10-H17 153°, 2.85